# House of single atoms of C and F, C9F6, calculated

Start (Å):
F (-1.44, 0.04, 0.05); F (-0.14, 0.12, -0.07); F (1.25, 0.05, -0.04); C (2.35, 0.14, 0.03); C (2.87, 0.91, 0.16); C (2.79, 2.26, 0.01); F (2.87, 3.68, -0.02); C (2.05, 4.59, 0.02); C (0.99, 5.54, 0.06); C (0.09, 6.48, -0.03); F (-0.70, 5.85, 0.01); C (-1.72, 4.82, 0.07); F (-2.70, 3.85, 0.04); C (-2.90, 2.65, 0.02); C (-2.80, 1.42, 0.07)

Relaxed: C3F2, 2 C3F and F2 (fluorine)
Energy released: 45.0 eV, ±2%

Heated to 2200 K, 1.5 ps at each temperature: C6F3, C3F and F2

---

# Pair of linked rings of single atoms of O and P, P16O7

Start (Å):
O 3.18 -0.02 0.04
P 1.49 2.54 -0.07
P -0.07 3.02 -0.07
P -1.62 2.78 0.04
P -2.54 1.49 -0.01
O -3.04 -0.05 -0.04
P -2.72 -1.56 0.01
P -1.56 -2.64 -0.05
P -0.06 -2.94 -0.04
O 1.41 -2.60 -0.02
O 2.68 -1.62 -0.05
P 6.47 0.02 -0.05
P 5.86 -0.02 1.46
P 4.77 -0.09 2.59
P 3.24 0.07 3.01
P 1.63 0.01 2.77
O 0.55 -0.02 1.41
P 0.24 -0.09 -0.08
P 0.60 0.18 -1.48
O 1.61 0.00 -2.83
O 3.25 -0.07 -3.09
P 4.62 0.00 -2.63
P 5.75 0.01 -1.62

Relaxed: P14O4, P2O and O2
Energy released: 1739 kcal/mol, ±2%

Relaxed positions (Å):
O 3.35 -3.85 -1.58
P 0.74 1.75 0.04
P -1.21 2.01 -0.97
P -2.41 2.79 0.71
P -3.03 1.04 1.56
O -2.52 -0.20 0.62
P -2.20 0.04 -1.01
P -0.43 -1.28 -1.33
P 0.74 -1.54 0.58
O 2.05 -0.96 -0.33
O 2.18 -3.75 -1.90
P 4.41 1.85 -0.03
P 4.48 0.71 1.51
P 4.92 -0.64 2.98
P 3.77 0.24 4.63
P 1.88 0.70 4.06
O 1.74 0.39 2.44
P 0.25 0.37 1.69
P 1.31 0.09 -1.33
O 2.05 0.47 -2.54
O 3.53 -1.79 -3.88
P 4.41 -0.67 -3.55
P 5.72 0.65 -3.19

Heated to 2200 K, 1.5 ps at each temperature: P10O4, P4, P2O and O2 (oxygen)

---

# Snake of single atoms of Na, Na12

Start (Å):
Na -0.06 -0.06 -0.00
Na 1.32 2.21 0.00
Na 3.26 3.36 0.03
Na 5.25 1.85 0.08
Na 6.61 -0.43 0.00
Na 7.91 -2.43 0.07
Na 10.04 -3.42 -0.05
Na 11.87 -1.42 -0.02
Na 13.11 0.73 0.03
Na 14.54 2.67 0.03
Na 16.71 3.17 0.04
Na 18.29 1.15 0.03

Relaxed: Na12
Energy released: 186 kcal/mol, ±2%

Relaxed positions (Å):
Na (4.94, -0.58, -2.70); Na (6.46, 0.10, 0.48); Na (9.21, 0.79, 2.39); Na (8.21, 3.10, -0.10); Na (8.41, 0.33, -2.46); Na (7.01, -2.96, -1.25); Na (7.91, -2.83, 2.08); Na (10.30, -1.56, -0.19); Na (11.29, 1.64, -0.97); Na (10.92, 5.25, -1.11); Na (11.50, 3.68, 1.91); Na (12.69, 0.42, 2.16)

Heated to 2200 K, 1.5 ps at each temperature: Na6, Na3, Na2 and Na

---

# Wheel of single atoms of C and O, C13O14

Start (Å):
O 3.60 0.04 -0.03
C 3.36 1.20 0.06
O 2.86 2.36 -0.06
C 1.90 3.24 -0.01
O 0.73 3.51 0.00
C -0.61 3.53 0.04
O -1.78 3.16 0.04
C -2.75 2.34 -0.03
O -3.36 1.27 0.02
C -3.69 0.10 -0.04
O -3.40 -1.31 -0.06
C -2.89 -2.37 -0.05
O -1.93 -3.29 -0.15
C -0.64 -3.60 0.04
O 0.55 -3.65 0.07
C 1.96 -3.14 -0.07
O 2.83 -2.22 0.09
C 3.34 -1.26 0.08
O -2.60 0.01 0.02
C -1.20 0.02 -0.04
O -0.09 -0.02 0.01
C 1.23 0.00 -0.05
O 2.52 -0.04 -0.01
C 0.10 -2.45 0.02
O -0.02 -1.24 -0.05
C 0.00 1.30 -0.06
O 0.00 2.47 -0.02

Relaxed: 3 CO2, 2 C2O and 6 CO
Energy released: 3058 kcal/mol, ±2%

Heated to 2200 K, 1.5 ps at each temperature: C3O, 3 CO2 (carbon dioxide) and 7 CO (carbon monoxide)